Heats of reaction, computed (gas phase, 298.15 K, ±0.02 eV)

| reaction | reaction enthalpy (eV) |
| --- | --- |
| ONCCC1CC1 + methane (C) ⇌ methylcyclopropane (CC1CC1) + CCNO | 0.144 |
| ONCCC1CC1 + hydrogen ([H][H]) ⇌ CC(C)CCNO | -1.575 |